## Computed bonds broken and formed (isolated molecules, 298.15 K, bond dissociation enthalpies in kcal/mol, from a machine-learned potential, ±0.5 kcal/mol)

CCC(O)(CC1CC1)OC + water, O → CCC(O)(CO)OC + cyclopropane, C1CC1: ΔH 12.2 kcal/mol
  broken: C-C in CCC(O)(CC1CC1)OC 100.3, O-H in water, O 118.6
  formed: C-O in CCC(O)(CO)OC 98.0, C-H in cyclopropane, C1CC1 108.7

CC(=O)OOC(=O)CC1CO1 + methane, C → COOC(C)=O + O=CCC1CO1: ΔH 27.2 kcal/mol
  broken: O-C in CC(=O)OOC(=O)CC1CO1 85.8, C-H in methane, C 104.7
  formed: O-C in COOC(C)=O 73.9, C-H in O=CCC1CO1 89.4